Calculated positions (Å) and forces (eV/Å, ±0.009), a distorted molecule. Atoms in the order of the SMILES, hydrogens last

C=C(C)[C@H](CC1CCC1)OC(C)=O

Energy above the relaxed shape: 5.852 eV

{"atoms": ["C", "C", "C", "C", "C", "C", "C", "C", "C", "O", "C", "C", "O", "H", "H", "H", "H", "H", "H", "H", "H", "H", "H", "H", "H", "H", "H", "H", "H", "H", "H"],
 "positions": [[2.238, -0.962, 1.521], [0.693, -0.756, 1.583], [-0.137, -0.406, 2.742], [0.081, -0.897, 0.319], [-0.578, 0.524, -0.071], [0.324, 1.588, -0.317], [-0.114, 2.914, -0.903], [1.215, 2.976, -1.58], [1.46, 1.459, -1.431], [-0.923, -1.831, 0.395], [-1.384, -2.517, -0.708], [-2.495, -3.377, -0.444], [-1.035, -2.149, -1.981], [2.731, -1.183, 0.755], [2.707, -0.84, 2.406], [0.626, -0.426, 3.667], [-0.269, 0.61, 2.706], [-0.923, -1.083, 2.864], [0.775, -1.103, -0.696], [-1.567, 0.72, 0.551], [-1.132, 0.466, -1.158], [0.951, 1.825, 0.579], [-0.407, 3.768, -0.207], [-0.91, 2.679, -1.681], [2.013, 3.587, -1.04], [1.091, 3.321, -2.674], [1.002, 1.06, -2.287], [2.326, 1.215, -1.174], [-2.237, -4.129, 0.322], [-2.537, -3.96, -1.295], [-3.386, -2.996, -0.061]],
 "forces": [[-11.609, 2.533, 5.35], [8.673, -1.768, -0.184], [5.027, -1.032, 2.588], [0.07, 2.722, -6.201], [-5.175, -2.79, -2.07], [3.634, 1.544, 1.906], [-1.73, 0.326, 0.208], [1.863, 2.09, -2.288], [-8.571, 3.875, -0.681], [-1.917, -2.938, -1.061], [2.708, 5.944, -5.416], [1.413, -2.737, 1.724], [-1.343, -2.356, 7.064], [3.45, -1.775, -6.589], [1.618, 0.397, 2.734], [-1.842, -0.502, -1.578], [-1.614, 2.378, -0.219], [-1.483, -0.436, 0.347], [-1.421, 0.17, 3.043], [2.324, -0.069, -0.498], [1.175, -0.794, 2.202], [-0.536, -0.067, -0.174], [0.122, -1.243, -0.962], [0.659, 0.664, 0.976], [-1.168, -0.625, -0.752], [0.799, -0.223, 1.664], [-0.001, -1.363, -1.176], [7.072, -2.627, 1.908], [0.301, 0.375, 0.052], [-1.129, -0.957, -1.899], [-1.367, 1.283, -0.019]]}